## Conformers, calculated (isolated molecules, atoms numbered as in the SMILES, hydrogens last, ±0.1 kcal/mol)

### Cn1ccc(C[C@H]2C[C@H]2/C=N/O)n1

| conformer | shape | ΔE (kcal/mol) |
| --- | --- | --- |
| 1 | C4-C5-C6-C7 100°; C5-C6-C7-C8 -147°; C8-C9-C10-N11 0°; C10-N11-O12-H26 176° | 0.00 |
| 2 | C4-C5-C6-C7 -82°; C5-C6-C7-C8 83°; C8-C9-C10-N11 -1°; C10-N11-O12-H26 178° | 1.09 |
| 3 | C4-C5-C6-C7 -59°; C5-C6-C7-C8 -152°; C8-C9-C10-N11 -7°; C10-N11-O12-H26 -180° | 1.24 |
| 4 | C4-C5-C6-C7 -104°; C5-C6-C7-C8 86°; C8-C9-C10-N11 -149°; C10-N11-O12-H26 -180° | 1.25 |

### Cn1ccc(C[C@H]2C[C@H]2/C=N\O)n1

| conformer | shape | ΔE (kcal/mol) |
| --- | --- | --- |
| 1 | C4-C5-C6-C7 42°; C5-C6-C7-C8 -157°; C8-C9-C10-N11 -166°; C10-N11-O12-H26 178° | 0.00 |
| 2 | C4-C5-C6-C7 43°; C5-C6-C7-C8 -157°; C8-C9-C10-N11 -165°; C10-N11-O12-H26 178° | 0.03 |
| 3 | C4-C5-C6-C7 -65°; C5-C6-C7-C8 -144°; C8-C9-C10-N11 -135°; C10-N11-O12-H26 -179° | 0.82 |
| 4 | C4-C5-C6-C7 -52°; C5-C6-C7-C8 -140°; C8-C9-C10-N11 -140°; C10-N11-O12-H26 -180° | 0.88 |
| 5 | C4-C5-C6-C7 75°; C5-C6-C7-C8 84°; C8-C9-C10-N11 -154°; C10-N11-O12-H26 179° | 1.01 |

### Cn1ccc(C[C@H]2C[C@@H]2/C=N/O)n1

| conformer | shape | ΔE (kcal/mol) |
| --- | --- | --- |
| 1 | C4-C5-C6-C7 -88°; C5-C6-C7-C8 86°; C8-C9-C10-N11 146°; C10-N11-O12-H26 180° | 0.00 |
| 2 | C4-C5-C6-C7 -91°; C5-C6-C7-C8 85°; C8-C9-C10-N11 147°; C10-N11-O12-H26 -179° | 0.03 |
| 3 | C4-C5-C6-C7 11°; C5-C6-C7-C8 -155°; C8-C9-C10-N11 -78°; C10-N11-O12-H26 179° | 0.39 |
| 4 | C4-C5-C6-C7 -75°; C5-C6-C7-C8 -148°; C8-C9-C10-N11 -66°; C10-N11-O12-H26 178° | 0.57 |
| 5 | C4-C5-C6-C7 -71°; C5-C6-C7-C8 -149°; C8-C9-C10-N11 -46°; C10-N11-O12-H26 180° | 0.59 |

### Cn1ccc(C[C@H]2C[C@@H]2/C=N\O)n1

| conformer | shape | ΔE (kcal/mol) |
| --- | --- | --- |
| 1 | C4-C5-C6-C7 47°; C5-C6-C7-C8 -153°; C8-C9-C10-N11 159°; C10-N11-O12-H26 -178° | 0.00 |
| 2 | C4-C5-C6-C7 -131°; C5-C6-C7-C8 -149°; C8-C9-C10-N11 -174°; C10-N11-O12-H26 23°; hydrogen bond O12-H···N13 1.91 Å | 0.38 |
| 3 | C4-C5-C6-C7 -138°; C5-C6-C7-C8 -150°; C8-C9-C10-N11 -171°; C10-N11-O12-H26 22°; hydrogen bond O12-H···N13 1.90 Å | 0.43 |
| 4 | C4-C5-C6-C7 77°; C5-C6-C7-C8 82°; C8-C9-C10-N11 150°; C10-N11-O12-H26 -180° | 0.95 |
| 5 | C4-C5-C6-C7 -74°; C5-C6-C7-C8 86°; C8-C9-C10-N11 145°; C10-N11-O12-H26 -180° | 1.05 |